Geometry, computed (isolated molecules, Å, at the energy minimum):

C=C[C@H](C(=O)O)[S@@](C)=O, C5H8O3S

17
C5H8O3S
C 1.755 1.636 1.033
C 0.436 -1.292 -1.451
H 0.533 -1.556 -2.500
H 1.410 -1.308 -0.968
H -0.885 1.519 0.488
C -0.388 0.550 0.402
S -0.204 0.384 -1.417
C 0.962 0.566 1.044
O -2.442 -0.738 0.306
O -1.049 -1.105 1.993
H 1.442 2.570 0.585
H -2.397 -0.305 -0.580
H 2.735 1.606 1.485
C -1.318 -0.518 0.981
H -0.264 -1.965 -0.958
H 1.274 -0.357 1.512
O -1.600 0.314 -1.955

Rotational constants (GHz): 1.568, 1.441, 0.950

NC[C@H]1Cc2ccc(C(=O)C[C@]3(N)C[C@H](S)S3)nc2C1, C14H19N3OS2

39
C14H19N3OS2
S 2.955 2.130 3.025
C -0.449 1.070 -0.962
N 3.585 2.760 -1.771
H 4.404 1.060 0.723
C 2.037 1.443 -0.454
H -2.935 -5.709 1.523
H 2.368 0.556 -1.004
C 4.296 2.124 0.513
C -2.628 -0.524 -0.730
H 1.815 1.109 0.559
C -3.349 -3.845 0.789
H 4.017 1.503 3.553
C 3.853 2.987 1.703
N -2.480 -5.006 0.957
H -4.323 -1.792 -1.236
H 4.631 3.603 2.142
C -2.790 0.707 -1.343
H 2.810 3.094 -2.329
C 3.148 2.475 -0.446
H -4.292 -4.192 0.362
H -1.636 -4.743 1.449
N -0.279 -0.120 -0.362
C -1.358 -0.883 -0.267
C -1.667 1.519 -1.465
H -0.517 -2.838 0.125
C -2.715 -2.839 -0.150
H -2.506 -3.339 -1.098
O 0.698 3.001 -1.680
H -1.424 -2.128 1.463
C -3.614 -1.616 -0.429
C 0.762 1.941 -1.087
H -1.707 2.489 -1.937
C -1.393 -2.243 0.373
H -4.191 -1.357 0.465
H -3.590 -3.335 1.732
H -3.751 1.030 -1.721
H 5.234 2.503 0.106
H 4.300 3.474 -1.765
S 2.679 3.931 0.675

Rotational constants (GHz): 0.512, 0.128, 0.112

NC[C@H]1Cc2ccc(C(=O)C[C@]3(N)C[C@@H](S)S3)nc2C1, C14H19N3OS2

39
C14H19N3OS2
C 1.204 0.198 -2.510
C 2.412 -0.235 -1.992
H -0.906 -0.370 -4.281
C -1.132 0.680 -2.434
C -0.683 0.633 -3.905
C 0.853 0.768 -3.854
N 0.626 -2.655 4.046
C 0.063 -1.395 3.695
H 3.319 -0.222 -2.581
H 1.528 -2.771 3.602
O 2.295 -1.531 1.980
H 1.346 0.258 -4.682
H -2.033 0.101 -2.238
H -2.158 -1.302 3.875
C 0.066 0.151 -1.697
C 1.248 -1.189 1.463
H -1.023 1.470 -5.850
H -0.624 -2.116 1.796
H -0.656 -0.373 1.931
C -0.963 0.409 4.679
C 1.234 -0.698 0.048
H -1.386 1.052 3.907
C -1.246 -1.076 4.429
C 2.422 -0.697 -0.679
S -1.501 1.141 6.226
H 0.751 -2.722 5.047
N 0.056 -0.281 -0.444
C -0.073 -1.255 2.190
H -2.451 1.401 -4.846
H -0.272 3.331 -4.544
H -1.606 3.266 -3.614
H -1.323 1.708 -2.109
S 0.832 0.184 4.408
N -1.240 3.044 -4.529
H -1.266 -1.612 5.378
H 1.155 1.819 -3.891
H 3.322 -1.055 -0.203
C -1.383 1.628 -4.832
H -0.806 0.314 7.016

Rotational constants (GHz): 0.532, 0.115, 0.102

NC[C@H]1Cc2ccc(C(=O)C[C@@]3(N)C[C@H](S)S3)nc2C1, C14H19N3OS2

39
C14H19N3OS2
H 0.871 2.406 3.298
H -1.598 -2.725 1.602
S 3.877 -2.921 -4.632
H -0.816 1.299 4.578
C 1.265 -1.847 -4.160
C 2.581 -2.330 -3.540
C -0.016 -1.411 -2.015
H -0.721 -0.675 -2.415
C -0.141 2.627 2.953
N 0.526 4.973 2.789
O -1.007 -3.182 -0.747
C -1.105 1.592 3.569
N -0.855 -3.013 -3.629
H 0.465 4.997 1.779
H -1.497 4.275 3.007
C -0.548 0.898 1.365
C 0.326 -2.422 -3.092
N -0.402 0.134 0.291
H 3.147 -3.898 -5.186
S 1.718 -3.554 -2.490
H -1.380 -3.471 -2.896
C -0.194 2.357 1.437
C -0.790 -1.145 0.420
C -0.635 -2.025 -0.782
H -0.990 2.945 0.966
H -0.453 4.152 4.422
H 0.868 -0.850 -1.712
C -0.471 4.056 3.335
H 0.737 2.582 0.920
H -2.119 2.001 3.624
H -0.619 -3.703 -4.329
C -1.462 -0.864 2.706
C -1.068 0.458 2.587
H 3.061 -1.569 -2.926
H 1.093 -2.357 -5.107
H -1.865 -1.254 3.631
H 0.354 5.916 3.110
C -1.318 -1.683 1.590
H 1.183 -0.771 -4.320

Rotational constants (GHz): 0.539, 0.111, 0.099

CC(=O)[C@H](Br)C[SiH3], C4H9BrOSi

16
C4H9BrOSi
O -1.064 -0.535 1.475
H -1.410 -1.185 -0.943
C -0.357 0.611 -0.485
H 1.110 1.459 1.906
Si 0.970 -1.835 -1.023
H -0.361 1.449 2.897
H -0.224 2.528 1.480
C 0.022 1.550 1.887
H 0.714 -3.092 -1.748
H 0.567 1.142 -0.708
C -0.530 0.450 1.023
H -0.580 -0.460 -2.320
Br -1.754 1.904 -1.002
C -0.497 -0.678 -1.254
H 1.218 -2.119 0.401
H 2.175 -1.188 -1.586

Rotational constants (GHz): 1.890, 0.875, 0.669

C#C[C@H]1C[C@H](C)[C@](C)(Br)C[C@@H]1OCOCC, C13H21BrO2

37
C13H21BrO2
C -2.620 2.508 -1.415
H 0.494 1.466 -1.192
H 3.517 0.907 4.300
H 1.619 -0.699 4.089
H 2.063 1.560 5.067
H 2.548 -0.039 -2.400
C 0.587 -0.583 -1.689
H 1.206 0.635 -3.339
C -0.495 -0.224 2.687
C 1.679 0.193 3.457
H 1.655 -1.071 -3.514
C -1.008 -1.930 -3.199
Br 1.260 -2.265 -0.877
H 1.619 0.564 -0.182
C -0.843 -0.788 -2.206
C 0.632 0.530 -0.642
H -2.028 -1.931 -3.582
O 0.367 0.709 3.258
H -2.840 -1.070 -1.467
H -0.334 -1.837 -4.048
H -1.072 0.150 -2.728
O -0.155 -0.548 1.367
H -1.589 -1.806 -0.464
C -2.278 1.507 -0.835
H 2.109 -0.105 2.499
H -0.822 -2.890 -2.720
H -2.935 3.388 -1.917
H -0.467 -1.170 3.233
H -2.518 0.120 0.694
H -0.387 1.458 0.979
C -0.428 0.503 0.449
C 2.506 1.268 4.117
C -1.839 -0.926 -1.059
H 2.563 2.148 3.479
H -1.491 0.221 2.743
C -1.834 0.298 -0.138
C 1.561 -0.251 -2.808

Rotational constants (GHz): 0.497, 0.314, 0.230